# Conformers, computed (isolated molecules, atoms numbered as in the SMILES, hydrogens last, from a machine-learned potential, ±0.1 kcal/mol)

## C=CO[C@H](/C=C\OC(C)=O)C1CCC1

| conformer | shape | relative energy (kcal/mol) |
| --- | --- | --- |
| 1 | C1-C2-O3-C4 0°; C2-O3-C4-C5 -77°; O3-C4-C5-C6 132°; C5-C6-O7-C8 -179°; C6-O7-C8-C9 179° | 0.00 |
| 2 | C1-C2-O3-C4 0°; C2-O3-C4-C5 -77°; O3-C4-C5-C6 129°; C5-C6-O7-C8 -178°; C6-O7-C8-C9 179° | 0.35 |
| 3 | C1-C2-O3-C4 0°; C2-O3-C4-C5 -75°; O3-C4-C5-C6 139°; C5-C6-O7-C8 179°; C6-O7-C8-C9 180° | 1.39 |
| 4 | C1-C2-O3-C4 176°; C2-O3-C4-C5 -69°; O3-C4-C5-C6 123°; C5-C6-O7-C8 -179°; C6-O7-C8-C9 180° | 1.85 |

## C=CO[C@H](/C=C/OC(C)=O)CCO

| conformer | shape | relative energy (kcal/mol) |
| --- | --- | --- |
| 1 | C1-C2-O3-C4 -1°; C2-O3-C4-C5 -154°; O3-C4-C5-C6 3°; C5-C6-O7-C8 176°; C6-O7-C8-C9 179° | 0.00 |
| 2 | C1-C2-O3-C4 160°; C2-O3-C4-C5 -73°; O3-C4-C5-C6 -126°; C5-C6-O7-C8 176°; C6-O7-C8-C9 178° | 0.51 |
| 3 | C1-C2-O3-C4 176°; C2-O3-C4-C5 57°; O3-C4-C5-C6 -130°; C5-C6-O7-C8 -179°; C6-O7-C8-C9 -180° | 0.99 |
| 4 | C1-C2-O3-C4 0°; C2-O3-C4-C5 -78°; O3-C4-C5-C6 -126°; C5-C6-O7-C8 178°; C6-O7-C8-C9 178° | 1.12 |
| 5 | C1-C2-O3-C4 -167°; C2-O3-C4-C5 -151°; O3-C4-C5-C6 -139°; C5-C6-O7-C8 -175°; C6-O7-C8-C9 -179° | 1.75 |

## C=CO[C@H](/C=C\OC(C)=O)CCO

| conformer | shape | relative energy (kcal/mol) |
| --- | --- | --- |
| 1 | C1-C2-O3-C4 -1°; C2-O3-C4-C5 -77°; O3-C4-C5-C6 130°; C5-C6-O7-C8 179°; C6-O7-C8-C9 180° | 0.00 |
| 2 | C1-C2-O3-C4 -1°; C2-O3-C4-C5 -157°; O3-C4-C5-C6 135°; C5-C6-O7-C8 115°; C6-O7-C8-C9 -180° | 0.87 |
| 3 | C1-C2-O3-C4 2°; C2-O3-C4-C5 -70°; O3-C4-C5-C6 -24°; C5-C6-O7-C8 170°; C6-O7-C8-C9 179° | 2.03 |
| 4 | C1-C2-O3-C4 174°; C2-O3-C4-C5 -70°; O3-C4-C5-C6 119°; C5-C6-O7-C8 180°; C6-O7-C8-C9 -179° | 2.38 |
| 5 | C1-C2-O3-C4 -1°; C2-O3-C4-C5 -158°; O3-C4-C5-C6 137°; C5-C6-O7-C8 -177°; C6-O7-C8-C9 179° | 2.58 |

## C=CO[C@H](/C=C/OC(C)=O)N(C)C

| conformer | shape | relative energy (kcal/mol) |
| --- | --- | --- |
| 1 | C1-C2-O3-C4 167°; C2-O3-C4-C5 -84°; O3-C4-C5-C6 1°; C5-C6-O7-C8 -178°; C6-O7-C8-C9 -179° | 0.00 |
| 2 | C1-C2-O3-C4 162°; C2-O3-C4-C5 -77°; O3-C4-C5-C6 -150°; C5-C6-O7-C8 -176°; C6-O7-C8-C9 -178° | 1.34 |
| 3 | C1-C2-O3-C4 -3°; C2-O3-C4-C5 -135°; O3-C4-C5-C6 -148°; C5-C6-O7-C8 -175°; C6-O7-C8-C9 -179° | 1.85 |
| 4 | C1-C2-O3-C4 1°; C2-O3-C4-C5 -83°; O3-C4-C5-C6 120°; C5-C6-O7-C8 -178°; C6-O7-C8-C9 -178° | 1.88 |
| 5 | C1-C2-O3-C4 14°; C2-O3-C4-C5 -86°; O3-C4-C5-C6 -2°; C5-C6-O7-C8 -40°; C6-O7-C8-C9 180° | 2.28 |

## C=CO[C@H](/C=C\OC(C)=O)N(C)C

| conformer | shape | relative energy (kcal/mol) |
| --- | --- | --- |
| 1 | C1-C2-O3-C4 4°; C2-O3-C4-C5 -80°; O3-C4-C5-C6 132°; C5-C6-O7-C8 179°; C6-O7-C8-C9 180° | 0.00 |
| 2 | C1-C2-O3-C4 -173°; C2-O3-C4-C5 -171°; O3-C4-C5-C6 141°; C5-C6-O7-C8 179°; C6-O7-C8-C9 179° | 0.79 |
| 3 | C1-C2-O3-C4 179°; C2-O3-C4-C5 -171°; O3-C4-C5-C6 141°; C5-C6-O7-C8 -179°; C6-O7-C8-C9 180° | 0.79 |
| 4 | C1-C2-O3-C4 -6°; C2-O3-C4-C5 -161°; O3-C4-C5-C6 141°; C5-C6-O7-C8 177°; C6-O7-C8-C9 180° | 0.99 |
| 5 | C1-C2-O3-C4 2°; C2-O3-C4-C5 -81°; O3-C4-C5-C6 124°; C5-C6-O7-C8 180°; C6-O7-C8-C9 180° | 1.57 |

## C=CO[C@H](/C=C/OC(C)=O)OC(F)(F)F

| conformer | shape | relative energy (kcal/mol) |
| --- | --- | --- |
| 1 | C1-C2-O3-C4 -4°; C2-O3-C4-C5 -165°; O3-C4-C5-C6 125°; C5-C6-O7-C8 -178°; C6-O7-C8-C9 -179° | 0.00 |
| 2 | C1-C2-O3-C4 -175°; C2-O3-C4-C5 -170°; O3-C4-C5-C6 126°; C5-C6-O7-C8 177°; C6-O7-C8-C9 179° | 0.06 |
| 3 | C1-C2-O3-C4 -177°; C2-O3-C4-C5 58°; O3-C4-C5-C6 -133°; C5-C6-O7-C8 -176°; C6-O7-C8-C9 -177° | 0.27 |
| 4 | C1-C2-O3-C4 -177°; C2-O3-C4-C5 -169°; O3-C4-C5-C6 3°; C5-C6-O7-C8 -180°; C6-O7-C8-C9 -179° | 0.44 |
| 5 | C1-C2-O3-C4 5°; C2-O3-C4-C5 -88°; O3-C4-C5-C6 123°; C5-C6-O7-C8 175°; C6-O7-C8-C9 179° | 0.66 |